Computed deprotonation enthalpies (isolated molecules, 298.15 K, ±0.5 kcal/mol)

**SC1CCN(Br)C1**

ion formed: atom | deprotonation enthalpy (kcal/mol)
[S-]C1CCN(Br)C1: S | 344.3

**CC(=O)C(C)CCC(=O)O**

CC(=O)C(C)CCC(=O)[O-]: O | 338.3
CC(=O)C(C)C[CH-]C(=O)O: C | 360.0